## Isomers, calculated (isolated molecules, 298.15 K)

### C4H6BrN (±0.7 kJ/mol)

isomer,relative enthalpy (kJ/mol)
C=C(N)/C=C\Br,8.4
C=C(N)/C=C/Br,0.0

### C11H18N6O5S (±1.4 kJ/mol)

isomer,relative enthalpy (kJ/mol)
CS[C@]1(OC(=O)c2nnn[nH]2)CC[C@@](O)(C(=O)O)C[C@H](NN)C1,11.0
CS[C@]1(OC(=O)c2nnn[nH]2)CC[C@](O)(C(=O)O)C[C@H](NN)C1,5.5
CS[C@]1(OC(=O)c2nnn[nH]2)CC[C@](O)(C(=O)O)C[C@@H](NN)C1,1.0
CS[C@]1(OC(=O)c2nnn[nH]2)CC[C@@](O)(C(=O)O)C[C@@H](NN)C1,0.0

### C10H7F3N2 (±3 kJ/mol)

isomer,relative enthalpy (kJ/mol)
FC(F)(F)c1cc(-c2ccccc2)n[nH]1,3.8
FC(F)(F)c1cc(-c2ccccc2)[nH]n1,0.0

### C10H9BN2O4 (±3 kJ/mol)

isomer,relative enthalpy (kJ/mol)
N#Cc1ccc(/C=N/OC(=O)CB(O)O)cc1,183.8
O=C(Nc1cncc(B(O)O)c1)c1ccco1,91.8
O=C(Oc1nc[nH]c1B(O)O)c1ccccc1,0.0